# Computed conformers (isolated molecules, atoms numbered as in the SMILES, hydrogens last, from a machine-learned potential, ±0.1 kcal/mol)

## CCOc1ccnc([C@@H](CC)[C@@]2(OC)CC[C@H](C=O)C2)c1OC

conformer: shape | ΔE (kcal/mol)
1: C1-C2-O3-C4 -178°; C2-O3-C4-C5 -115°; N7-C8-C9-C10 -44°; C8-C9-C10-C11 -64°; C8-C9-C12-O13 174° | 0.00
2: C1-C2-O3-C4 178°; C2-O3-C4-C5 3°; N7-C8-C9-C10 122°; C8-C9-C10-C11 -59°; C8-C9-C12-O13 36° | 1.13
3: C1-C2-O3-C4 178°; C2-O3-C4-C5 3°; N7-C8-C9-C10 129°; C8-C9-C10-C11 -51°; C8-C9-C12-O13 46° | 2.06
4: C1-C2-O3-C4 80°; C2-O3-C4-C5 2°; N7-C8-C9-C10 -59°; C8-C9-C10-C11 -65°; C8-C9-C12-O13 48° | 3.03
5: C1-C2-O3-C4 -78°; C2-O3-C4-C5 -4°; N7-C8-C9-C10 -93°; C8-C9-C10-C11 42°; C8-C9-C12-O13 171° | 3.32

## CCOc1ccnc([C@@H](F)C[C@@H](O)[C@H]2CC[C@@H](P(C)C)S2)c1

1: C1-C2-O3-C4 179°; C2-O3-C4-C5 1°; N7-C8-C9-F10 166°; C8-C9-C11-C12 -180°; C9-C11-C12-O13 169° | 0.00
2: C1-C2-O3-C4 179°; C2-O3-C4-C5 -179°; N7-C8-C9-F10 158°; C8-C9-C11-C12 75°; C9-C11-C12-O13 78° | 0.50
3: C1-C2-O3-C4 78°; C2-O3-C4-C5 4°; N7-C8-C9-F10 -174°; C8-C9-C11-C12 -66°; C9-C11-C12-O13 56° | 0.67
4: C1-C2-O3-C4 -176°; C2-O3-C4-C5 178°; N7-C8-C9-F10 133°; C8-C9-C11-C12 67°; C9-C11-C12-O13 78° | 0.90
5: C1-C2-O3-C4 79°; C2-O3-C4-C5 -179°; N7-C8-C9-F10 166°; C8-C9-C11-C12 82°; C9-C11-C12-O13 63° | 2.22

## CCOc1ccnc([C@@H](F)C[C@@H](O)[C@H]2CC[C@H](P(C)C)S2)c1

1: C1-C2-O3-C4 79°; C2-O3-C4-C5 3°; N7-C8-C9-F10 157°; C8-C9-C11-C12 51°; C9-C11-C12-O13 51°; hydrogen bond O13-H···N7 2.04 Å | 0.00
2: C1-C2-O3-C4 78°; C2-O3-C4-C5 5°; N7-C8-C9-F10 -158°; C8-C9-C11-C12 -47°; C9-C11-C12-O13 103°; hydrogen bond O13-H···N7 2.02 Å | 2.67
3: C1-C2-O3-C4 -79°; C2-O3-C4-C5 177°; N7-C8-C9-F10 -70°; C8-C9-C11-C12 -175°; C9-C11-C12-O13 -178° | 3.09
4: C1-C2-O3-C4 -179°; C2-O3-C4-C5 177°; N7-C8-C9-F10 167°; C8-C9-C11-C12 -52°; C9-C11-C12-O13 -43° | 3.19
5: C1-C2-O3-C4 -179°; C2-O3-C4-C5 180°; N7-C8-C9-F10 170°; C8-C9-C11-C12 166°; C9-C11-C12-O13 -69° | 3.39

## CCOc1ccnc([C@@H](F)C[C@H](O)[C@H]2CC[C@@H](P(C)C)S2)c1

1: C1-C2-O3-C4 179°; C2-O3-C4-C5 1°; N7-C8-C9-F10 179°; C8-C9-C11-C12 93°; C9-C11-C12-O13 -72°; hydrogen bond O13-H···N7 1.84 Å | 0.00
2: C1-C2-O3-C4 80°; C2-O3-C4-C5 -179°; N7-C8-C9-F10 171°; C8-C9-C11-C12 178°; C9-C11-C12-O13 -65° | 1.37
3: C1-C2-O3-C4 -180°; C2-O3-C4-C5 0°; N7-C8-C9-F10 172°; C8-C9-C11-C12 166°; C9-C11-C12-O13 -173° | 2.62
4: C1-C2-O3-C4 -180°; C2-O3-C4-C5 180°; N7-C8-C9-F10 168°; C8-C9-C11-C12 -180°; C9-C11-C12-O13 -62° | 2.72
5: C1-C2-O3-C4 -178°; C2-O3-C4-C5 178°; N7-C8-C9-F10 -89°; C8-C9-C11-C12 59°; C9-C11-C12-O13 174° | 4.04

## CCOc1ccnc([C@@H](O)[C@@H]2CN[C@@H]3SCCC[C@@H]3C2)n1

1: C1-C2-O3-C4 85°; C2-O3-C4-C5 -176°; N7-C8-C9-O10 -13°; C8-C9-O10-H30 10°; C8-C9-C11-C12 76°; C9 on C11 equatorial; S15 on C14 axial; C18 on C19 equatorial; N13 on C14 equatorial; C20 on C19 axial; hydrogen bond O10-H···N7 1.97 Å | 0.00
2: C1-C2-O3-C4 180°; C2-O3-C4-C5 -180°; N7-C8-C9-O10 172°; C8-C9-O10-H30 9°; C8-C9-C11-C12 -59°; C9 on C11 equatorial; S15 on C14 axial; C18 on C19 equatorial; N13 on C14 equatorial; C20 on C19 axial; hydrogen bond O10-H···N21 1.98 Å | 1.16
3: C1-C2-O3-C4 81°; C2-O3-C4-C5 1°; N7-C8-C9-O10 174°; C8-C9-O10-H30 5°; C8-C9-C11-C12 -59°; C9 on C11 equatorial; S15 on C14 axial; C18 on C19 equatorial; N13 on C14 equatorial; C20 on C19 axial; hydrogen bond O10-H···N21 1.98 Å | 2.88
4: C1-C2-O3-C4 -82°; C2-O3-C4-C5 -180°; N7-C8-C9-O10 146°; C8-C9-O10-H30 -177°; C8-C9-C11-C12 68°; C9 on C11 equatorial; S15 on C14 axial; C18 on C19 equatorial; N13 on C14 equatorial; C20 on C19 axial | 3.01
5: C1-C2-O3-C4 80°; C2-O3-C4-C5 -178°; N7-C8-C9-O10 -2°; C8-C9-O10-H30 1°; C8-C9-C11-C12 -61°; hydrogen bond O10-H···N7 1.97 Å | 3.43

## CCOc1ccnc([C@@H](O)[C@H]2CN[C@@H]3SCCC[C@@H]3C2)n1

1: C1-C2-O3-C4 83°; C2-O3-C4-C5 179°; N7-C8-C9-O10 -32°; C8-C9-O10-H30 30°; C8-C9-C11-C12 65°; hydrogen bond O10-H···N7 2.08 Å | 0.00
2: C1-C2-O3-C4 -180°; C2-O3-C4-C5 -180°; N7-C8-C9-O10 150°; C8-C9-O10-H30 32°; C8-C9-C11-C12 71°; hydrogen bond O10-H···N21 2.08 Å | 0.71
3: C1-C2-O3-C4 178°; C2-O3-C4-C5 -179°; N7-C8-C9-O10 -19°; C8-C9-O10-H30 12°; C8-C9-C11-C12 -50°; hydrogen bond O10-H···N7 1.98 Å | 1.05
4: C1-C2-O3-C4 -82°; C2-O3-C4-C5 180°; N7-C8-C9-O10 -3°; C8-C9-O10-H30 2°; C8-C9-C11-C12 175°; hydrogen bond O10-H···N7 1.97 Å | 2.27
5: C1-C2-O3-C4 -79°; C2-O3-C4-C5 178°; N7-C8-C9-O10 171°; C8-C9-O10-H30 5°; C8-C9-C11-C12 165°; hydrogen bond O10-H···N21 1.95 Å | 3.87